Computed bond strengths (isolated molecules, 298.15 K, some bonds left out, ±1.9 kJ/mol)

**CP(C)C1CN=NN1**

bond: radicals formed | bond dissociation enthalpy (kJ/mol)
- C-P: C[P]C + [CH]1CN=NN1 | 263.4
- C-P: [CH3] + C[P]C1CN=NN1 | 311.6
- C-H: CP(C)C1[CH]N=NN1 + [H] | 336.8
- C-H: CP(C)[C]1CN=NN1 + [H] | 356.0
- N-H: CP(C)C1CN=N[N]1 + [H] | 373.2
- C-H: [CH2]P(C)C1CN=NN1 + [H] | 405.9

**CP(C)N1CCN=N1**

- N-P: C[P]C + C1CN=N[N]1 | 296.5
- C-P: [CH3] + C[P]N1CCN=N1 | 299.2
- C-H: CP(C)N1C[CH]N=N1 + [H] | 339.6
- C-H: CP(C)N1[CH]CN=N1 + [H] | 374.4
- C-H: [CH2]P(C)N1CCN=N1 + [H] | 414.4

**CS(=O)(=O)N1CCN=N1**

- N-S: C[S](=O)=O + C1CN=N[N]1 | 259.7
- C-S: [CH3] + O=[S](=O)N1CCN=N1 | 318.4
- C-H: CS(=O)(=O)N1C[CH]N=N1 + [H] | 350.6
- C-H: CS(=O)(=O)N1[CH]CN=N1 + [H] | 392.9
- C-H: [CH2]S(=O)(=O)N1CCN=N1 + [H] | 438.0

**CS(=O)C1CN=NN1**

- C-S: C[S]=O + [CH]1CN=NN1 | 189.5
- C-S: [CH3] + O=[S]C1CN=NN1 | 229.8
- C-H: CS(=O)[C]1CN=NN1 + [H] | 380.6
- N-H: CS(=O)C1CN=N[N]1 + [H] | 390.3
- C-H: [CH2]S(=O)C1CN=NN1 + [H] | 421.8

**CSN1CCN=N1**

- N-S: C[S] + C1CN=N[N]1 | 235.8
- C-S: [CH3] + [S]N1CCN=N1 | 252.6
- C-H: CSN1C[CH]N=N1 + [H] | 343.9
- C-H: CSN1[CH]CN=N1 + [H] | 379.9
- C-H: [CH2]SN1CCN=N1 + [H] | 397.9

**ClC1CN=NN1**

- C-Cl: [Cl] + [CH]1CN=NN1 | 327.4
- C-H: ClC1[CH]N=NN1 + [H] | 351.9
- C-H: Cl[C]1CN=NN1 + [H] | 400.1
- N-H: ClC1CN=N[N]1 + [H] | 415.4

**ClCN1CCN=N1**

- C-Cl: [Cl] + [CH2]N1CCN=N1 | 331.4
- C-N: [CH2]Cl + C1CN=N[N]1 | 331.6
- C-H: ClCN1C[CH]N=N1 + [H] | 348.2
- C-H: ClCN1[CH]CN=N1 + [H] | 388.8
- C-H: Cl[CH]N1CCN=N1 + [H] | 402.6

**FC(F)(F)C1CN=NN1**

- C-H: FC(F)(F)C1[CH]N=NN1 + [H] | 355.3
- C-C: F[C](F)F + [CH]1CN=NN1 | 374.9
- C-H: FC(F)(F)[C]1CN=NN1 + [H] | 385.0
- N-H: FC(F)(F)C1CN=N[N]1 + [H] | 399.8
- C-F: [F] + F[C](F)C1CN=NN1 | 531.6